Calculated geometry (gas phase, Å, at the energy minimum)

CC[C@@]12CS[C@@]13CN(C(C)(C)C)CC[C@H]3[C@H](Br)N2, C14H25BrN2S

43
CC[C@@]12CS[C@@]13CN(C(C)(C)C)CC[C@H]3[C@H](Br)N2 C14H25BrN2S
S 0.4583 0.0249 3.1631
H 0.1973 2.8428 -0.3257
N 0.5105 0.8036 -0.8478
H 1.6123 -0.3210 0.5421
N -2.2892 -0.8949 1.3829
H 1.5739 -1.3200 -1.9879
Br -3.0177 0.6397 3.7617
H -2.2631 2.5666 -0.0901
C -1.1523 -3.5139 0.5643
C 2.6612 1.9234 -1.5267
H -2.2207 -3.3979 0.3835
C -0.4037 -1.5681 2.9349
C 1.0454 1.0665 -3.2259
C 1.6248 0.8368 -1.8295
C 2.3109 -0.5295 -1.8463
C -0.3185 2.0027 -0.8201
H 3.1449 1.7580 -0.5641
H -1.2255 2.0894 2.0004
H -2.1196 0.8964 -0.6469
H -1.2190 -1.7023 3.6421
C 0.9362 0.5281 0.5167
C -0.2186 0.2383 1.4637
H 0.6490 -2.3387 0.5479
H -0.7745 -4.2276 -0.1656
H 0.2759 -2.4167 2.9724
H -0.5546 2.3126 -1.8338
C -1.6128 1.6896 -0.0946
H 0.2139 0.3849 -3.4055
H 2.2059 2.9138 -1.5188
H -3.5398 0.7618 1.3620
H 3.0212 -0.5652 -2.6716
C -2.6004 0.4141 1.7760
H -2.9241 -1.6144 1.6925
H 0.6999 2.0880 -3.3725
C -0.4269 -2.1796 0.4435
H -1.0193 -3.9520 1.5546
H 3.4371 1.9202 -2.2926
H 1.4850 1.3828 0.9495
C -0.8659 -1.1858 1.5039
H 1.8164 0.8780 -3.9719
C -1.3860 1.2303 1.3515
H -0.5969 -1.7351 -0.5374
H 2.8690 -0.7306 -0.9339

Rotational constants (GHz): 0.544, 0.193, 0.177

CO[C@@H]1[C@H](C(C)(C)C)[C@@H]1S(=O)(=O)Nc1ccnnn1, C11H18N4O3S

37
CO[C@@H]1[C@H](C(C)(C)C)[C@@H]1S(=O)(=O)Nc1ccnnn1 C11H18N4O3S
H 1.2270 -2.0921 -1.3752
N -1.5175 2.0274 4.4384
C -2.4731 2.0210 3.4977
N -1.3396 -0.8689 1.5897
H 3.1885 -0.3468 1.2600
H -1.0592 -1.8624 -4.0789
H 0.9536 -2.0387 0.3578
H 3.1951 1.1493 -1.4969
N -0.5479 0.1904 3.4458
O -0.0731 -0.6838 -2.7679
H 0.9682 1.7000 -0.7094
N -0.5807 1.1039 4.3988
C -0.1663 0.4916 -2.0642
O -3.1116 -0.3345 -0.0577
S -1.7606 -0.7900 -0.0126
O -1.3915 -2.0520 -0.5456
H -3.3096 1.0754 1.7396
H -0.3804 1.3635 -2.6769
H -1.3970 -0.1242 -4.2614
C -2.5274 1.0961 2.4807
H 2.7046 -0.2582 -2.4519
C 1.6324 -1.7327 -0.4351
C 2.9856 0.0792 -1.4546
H -1.3222 1.4428 -0.4150
H 3.9025 -0.4327 -1.1614
C -1.2345 -0.9340 -3.5458
H 2.5801 1.2807 0.9536
H -3.2177 2.7977 3.5965
C -1.4915 0.1704 2.4976
H 2.5878 -2.2248 -0.2478
H -0.5095 -1.4226 1.7617
C 2.3131 0.2225 0.9459
C 1.8705 -0.2249 -0.4489
H -2.1146 -1.0419 -2.9107
C -0.8101 0.5242 -0.6697
C 0.6971 0.6606 -0.8655
H 1.5294 0.0683 1.6893

Rotational constants (GHz): 0.561, 0.264, 0.211

CO[C@@H]1[C@H](C(C)(C)C)[C@H]1S(=O)(=O)Nc1ccnnn1, C11H18N4O3S

37
CO[C@@H]1[C@H](C(C)(C)C)[C@H]1S(=O)(=O)Nc1ccnnn1 C11H18N4O3S
H 3.4291 -1.0905 0.9166
N 2.7512 -1.0777 4.2249
H 0.3590 -0.6144 0.1455
C -1.5397 -0.5271 -1.9963
C 0.3388 0.3582 -0.3266
H -3.5379 -0.6966 -2.8089
C -1.5115 0.9930 2.1480
H -0.7190 -2.2194 -0.9031
C -1.6830 -1.7398 -1.0793
H -2.3263 -2.4752 -1.5632
O 1.7572 2.3556 -1.1188
C -0.8615 -0.9695 -3.2933
H -3.4258 0.3528 -1.3877
C 3.1560 -1.5127 3.0225
H -0.7067 2.2921 -0.0039
H -2.8425 0.9186 -2.9587
H -1.4016 2.0660 2.3225
C -2.9222 0.0489 -2.3049
H -0.5806 0.4932 2.4265
C 3.0828 -0.7507 1.8791
H 0.1493 -1.3319 -3.1001
H -2.3259 0.6090 2.7534
C -0.6989 0.5973 -1.4062
O -1.8437 0.7329 0.7923
H -2.1253 -1.4719 -0.1229
S 1.9081 1.0896 -0.4855
H -0.7967 -0.1437 -4.0027
C -0.8804 1.2208 -0.0669
N 2.3601 1.4579 1.0692
H 3.5589 -2.5151 3.0104
H -1.4298 -1.7743 -3.7603
H -0.3835 1.3243 -2.1464
N 2.1348 0.9281 3.2776
O 2.8244 0.1090 -0.9625
C 2.5297 0.5094 2.0700
N 2.2624 0.1393 4.3298
H 1.9408 2.3143 1.4098

Rotational constants (GHz): 0.562, 0.229, 0.206

N[C@@H](/N=N/[C@H]1CC[C@@H]2CSC[C@H]2C1)S(=O)(=O)c1ncc(O)nn1, C12H18N6O3S2

41
N[C@@H](/N=N/[C@H]1CC[C@@H]2CSC[C@H]2C1)S(=O)(=O)c1ncc(O)nn1 C12H18N6O3S2
C 3.2531 -0.4400 -0.1227
H -0.5199 -2.2448 2.0304
N 1.8845 -0.0283 0.1810
O 2.5531 -1.2862 -2.5518
C -1.0466 -1.1758 -0.4857
H 0.1969 2.6722 -3.8506
C -2.7923 -1.4650 3.4666
C -0.7019 -1.1666 2.0167
N 3.2793 2.3211 -1.6950
H 5.1193 0.1073 0.3650
H 4.0458 1.3408 0.3734
H -0.8583 -2.2506 -0.5429
C -0.2365 -0.6045 0.6773
C -2.1869 -0.8914 2.1959
H -3.1024 -1.3610 -1.1130
C -4.4562 -1.2060 1.3905
N 4.1707 0.3624 0.6066
H -2.8406 -2.5623 1.0502
O 1.1875 4.8782 -2.8272
C 1.7005 3.6626 -2.6325
H -5.1413 -1.8788 0.8794
H -2.4475 -2.4858 3.6321
C 2.6662 1.3094 -2.2771
N 2.7682 3.5439 -1.8702
S -4.5986 -1.4645 3.1942
H -0.6906 -0.7396 -1.4203
C -3.0007 -1.4773 1.0460
S 3.3982 -0.3044 -1.9507
H 3.4060 -1.5080 0.0492
O 4.7944 -0.2236 -2.2573
C 1.0790 2.5530 -3.2361
H -0.3075 0.4880 0.6784
H -4.7253 -0.1775 1.1487
N 1.1577 -0.9925 0.4603
C -2.5390 -0.9173 -0.2908
H -2.3523 0.1930 2.1972
H -0.1181 -0.7247 2.8262
H -2.5655 -0.8686 4.3476
H 1.7355 5.5036 -2.3359
H -2.7347 0.1596 -0.3118
N 1.5663 1.3498 -3.0414

Rotational constants (GHz): 0.385, 0.103, 0.092

N[C@@H](/N=N/[C@H]1CC[C@H]2CSC[C@@H]2C1)S(=O)(=O)c1ncc(O)nn1, C12H18N6O3S2

41
N[C@@H](/N=N/[C@H]1CC[C@H]2CSC[C@@H]2C1)S(=O)(=O)c1ncc(O)nn1 C12H18N6O3S2
N -2.8575 -2.7024 1.3640
N -0.4908 -0.2224 1.5532
O -1.6743 4.7562 -0.3450
C 1.5885 0.2429 -0.6540
H 2.7214 -1.2510 2.1476
H 2.5552 -2.9132 0.3716
C 2.5703 -1.4463 -2.0786
N -3.0936 1.5897 0.4059
N -1.4498 1.4041 -1.3170
C 2.4739 -0.9979 -0.6301
C -2.8640 2.8779 0.4570
C 1.4965 0.8721 0.7274
C -2.3688 -1.3812 1.1711
H 0.9380 -2.3742 -0.0617
H -2.3337 -3.3620 0.8022
H 0.5930 -0.0742 -0.9813
C 0.9685 -0.1346 1.7556
H 3.4736 -0.6976 -0.2901
N -0.9245 -1.3742 1.4078
O -4.0518 -1.0276 -0.8097
N -1.2211 2.7247 -1.2721
S -2.6522 -0.8461 -0.5634
H 2.9897 1.7536 -1.3210
C -1.9031 3.4438 -0.4069
H 2.4923 1.1959 1.0422
H 1.4037 1.8439 -2.1167
H 1.6544 -1.9542 -2.3814
H -1.0036 4.9620 -1.0090
O -1.6706 -1.4520 -1.4071
H 1.0527 0.3178 2.7478
H 3.4208 -2.0987 -2.2652
H 1.2451 -2.1756 2.3792
H -2.8950 -0.6553 1.7901
H -3.8388 -2.7671 1.1283
H -3.4140 3.4886 1.1598
C -2.3524 0.9217 -0.4955
C 1.7336 -1.4541 1.7251
C 1.9035 -2.0388 0.3210
S 2.7745 0.0830 -3.0534
C 2.1584 1.1690 -1.7180
H 0.8519 1.7538 0.7207

Rotational constants (GHz): 0.282, 0.206, 0.159